Conformers, computed (isolated molecules, atoms numbered as in the SMILES, hydrogens last, from a machine-learned potential, ±0.4 kJ/mol):

S[C@H]1CC[C@H](/C=N\[C@]23CC[C@@H]4CCCC[C@]42NCN3)CS1:

conformer: shape | energy above the lowest (kJ/mol)
- 1: H22-S1-C2-C3 -64°; C4-C5-C6-N7 131°; C6-N7-C8-C9 -83°; S1 on C2 equatorial; C6 on C5 equatorial; C10 on C11 equatorial; N17 on C16 axial; C8 on C16 equatorial | 0.00
- 2: H22-S1-C2-C3 178°; C4-C5-C6-N7 -94°; C6-N7-C8-C9 -90°; S1 on C2 equatorial; C6 on C5 equatorial; C10 on C11 equatorial; N17 on C16 axial; C8 on C16 equatorial | 21.91
- 3: H22-S1-C2-C3 -71°; C4-C5-C6-N7 127°; C6-N7-C8-C9 -82° | 25.10
- 4: H22-S1-C2-C3 180°; C4-C5-C6-N7 68°; C6-N7-C8-C9 -98° | 30.89
- 5: H22-S1-C2-C3 -68°; C4-C5-C6-N7 122°; C6-N7-C8-C9 -78° | 32.87

S[C@H]1CC[C@H](/C=N\[C@]23CC[C@@H]4CCCC[C@@]42NCN3)CS1:

- 1: H22-S1-C2-C3 -61°; C4-C5-C6-N7 123°; C6-N7-C8-C9 -70° | 0.00
- 2: H22-S1-C2-C3 180°; C4-C5-C6-N7 134°; C6-N7-C8-C9 -79° | 2.56
- 3: H22-S1-C2-C3 64°; C4-C5-C6-N7 123°; C6-N7-C8-C9 -70° | 8.11
- 4: H22-S1-C2-C3 179°; C4-C5-C6-N7 125°; C6-N7-C8-C9 -142° | 11.60
- 5: H22-S1-C2-C3 64°; C4-C5-C6-N7 101°; C6-N7-C8-C9 -160° | 12.50

NNc1nncc(Cl)c1S(N)(=O)=O:

- 1: H14-N1-N2-C3 -64°; N1-N2-C3-N4 3°; C7-C9-S10-N11 -59°; C9-S10-N11-H18 -69°; hydrogen bond N2-H···O12 1.91 Å | 0.00
- 2: H14-N1-N2-C3 -65°; N1-N2-C3-N4 4°; C7-C9-S10-N11 -59°; C9-S10-N11-H18 107°; hydrogen bond N2-H···O12 1.91 Å | 2.13